**Calculated deprotonation enthalpies (isolated molecules, 298.15 K, from a machine-learned potential, ±0.03 eV)**

CC(=O)Nc1c(Cl)cccc1C(=O)NC1CCCC(S(N)(=O)=O)C1

ion formed: atom; deprotonation enthalpy (eV)
CC(=O)[N-]c1c(Cl)cccc1C(=O)NC1CCCC(S(N)(=O)=O)C1: N; 14.340
CC(=O)Nc1c(Cl)cccc1C(=O)[N-]C1CCCC(S(N)(=O)=O)C1: N; 14.528
CC(=O)Nc1c(Cl)cccc1C(=O)NC1CCCC(S([NH-])(=O)=O)C1: N; 14.701
[CH2-]C(=O)Nc1c(Cl)cccc1C(=O)NC1CCCC(S(N)(=O)=O)C1: C; 15.081
CC(=O)Nc1c(Cl)cccc1C(=O)NC1CCC[C-](S(N)(=O)=O)C1: C; 15.716

CC(=O)Nc1c(P(C)C)cccc1C(F)(F)F

CC(=O)[N-]c1c(P(C)C)cccc1C(F)(F)F: N; 14.779
[CH2-]C(=O)Nc1c(P(C)C)cccc1C(F)(F)F: C; 15.701

CC(=O)Nc1c[nH]cc1C(N)=O

CC(=O)Nc1c[n-]cc1C(N)=O: N; 14.791
CC(=O)[N-]c1c[nH]cc1C(N)=O: N; 14.893
CC(=O)Nc1c[nH]cc1C([NH-])=O: N; 15.157
[CH2-]C(=O)Nc1c[nH]cc1C(N)=O: C; 16.111

CC(=O)Nc1c[nH]cc1CCCC1CC1

CC(=O)Nc1c[n-]cc1CCCC1CC1: N; 15.042
CC(=O)[N-]c1c[nH]cc1CCCC1CC1: N; 15.316
[CH2-]C(=O)Nc1c[nH]cc1CCCC1CC1: C; 16.222

CC(=O)Nc1c[nH]nn1

CC(=O)Nc1c[n-]nn1: N; 14.599
CC(=O)[N-]c1c[nH]nn1: N; 15.072
[CH2-]C(=O)Nc1c[nH]nn1: C; 15.911

CC(=O)Nc1cc(C#N)cc(N(C)C2CCC(N)NC2F)c1

CC(=O)[N-]c1cc(C#N)cc(N(C)C2CCC(N)NC2F)c1: N; 14.704
[CH2-]C(=O)Nc1cc(C#N)cc(N(C)C2CCC(N)NC2F)c1: C; 15.589
CC(=O)Nc1cc(C#N)cc(N(C)C2CCC([NH-])NC2F)c1: N; 16.503

CC(=O)Nc1cc(C(C)=O)c(CN)c(S(N)(=O)=O)c1

CC(=O)[N-]c1cc(C(C)=O)c(CN)c(S(N)(=O)=O)c1: N; 14.493
CC(=O)Nc1cc(C(C)=O)c(CN)c(S([NH-])(=O)=O)c1: N; 14.497
[CH2-]C(=O)c1cc(NC(C)=O)cc(S(N)(=O)=O)c1CN: C; 14.862
[CH2-]C(=O)Nc1cc(C(C)=O)c(CN)c(S(N)(=O)=O)c1: C; 15.367

CC(=O)Nc1cc(C=NC2CCCC2)cc(S)c1[N+](=O)[O-]

CC(=O)Nc1cc(C=NC2CCCC2)cc([S-])c1[N+](=O)[O-]: S; 14.104
CC(=O)[N-]c1cc(C=NC2CCCC2)cc(S)c1[N+](=O)[O-]: N; 14.541
[CH2-]C(=O)Nc1cc(C=NC2CCCC2)cc(S)c1[N+](=O)[O-]: C; 15.306

CC(=O)Nc1cc(Cl)cc(Br)n1

CC(=O)[N-]c1cc(Cl)cc(Br)n1: N; 14.701
[CH2-]C(=O)Nc1cc(Cl)cc(Br)n1: C; 15.421

CC(=O)Nc1cc(F)ccc1C(=O)O

CC(=O)Nc1cc(F)ccc1C(=O)[O-]: O; 14.067
CC(=O)[N-]c1cc(F)ccc1C(=O)O: N; 14.166
[CH2-]C(=O)Nc1cc(F)ccc1C(=O)O: C; 15.632

CC(=O)Nc1cc(N)c2cnc(N)c(C)c2c1

CC(=O)[N-]c1cc(N)c2cnc(N)c(C)c2c1: N; 14.899
CC(=O)Nc1cc([NH-])c2cnc(N)c(C)c2c1: N; 15.136
CC(=O)Nc1cc(N)c2cnc([NH-])c(C)c2c1: N; 15.403
[CH2-]C(=O)Nc1cc(N)c2cnc(N)c(C)c2c1: C; 15.675